Bonds broken and formed (calculated, gas phase, 298.15 K, bond dissociation enthalpies in kJ/mol, machine-learned potential, ±2 kJ/mol)

CC(=O)NCC(O)O + bromine, BrBr → CC(=O)NCBr + OC(O)Br: ΔH -4.7 kJ/mol
  broken: C-C in CC(=O)NCC(O)O 367.5, Br-Br in bromine, BrBr 192.5
  formed: C-Br in CC(=O)NCBr 269.9, C-Br in OC(O)Br 294.8

CCN1CC(C(C)(C)C)CC1=O + hydrogen peroxide, OO → CC(C)(C)C1CC(=O)N(CCO)C1 + water, O: ΔH -264.0 kJ/mol
  broken: C-H in CCN1CC(C(C)(C)C)CC1=O 426.5, O-O in hydrogen peroxide, OO 209.5
  formed: C-O in CC(C)(C)C1CC(=O)N(CCO)C1 403.6, H-O in water, O 496.4

NCc1ncccc1[N+](=O)[O-] + hydrogen peroxide, OO → hydroxylamine, NO + O=[N+]([O-])c1cccnc1CO: ΔH -95.9 kJ/mol
  broken: N-C in NCc1ncccc1[N+](=O)[O-] 316.0, O-O in hydrogen peroxide, OO 209.5
  formed: N-O in hydroxylamine, NO 265.9, C-O in O=[N+]([O-])c1cccnc1CO 355.5